Calculated proton affinities (gas phase, 298.15 K, machine-learned potential, ±0.5 kcal/mol):

C=CC1CC(C(N)=O)OC1=O:

ion formed: atom | proton affinity (kcal/mol)
C=CC1CC(C(N)=[OH+])OC1=O: O | 203.1
C=CC1CC(C(N)=O)OC1=[OH+]: O | 201.5

C=CC1CC(C)C(=O)O1:

C=CC1CC(C)C(=[OH+])O1: O | 205.0
C=CC1CC(C)C(=O)[OH+]1: O | 186.9

C=CC1CC(C2CC2)C(=O)O1:

C=CC1CC(C2CC2)C(=[OH+])O1: O | 206.7
C=CC1CC(C2CC2)C(=O)[OH+]1: O | 188.9

C=CC1CC(C2CC2)OC1=O:

C=CC1CC(C2CC2)OC1=[OH+]: O | 207.0
C=CC1CC(C2CC2)[OH+]C1=O: O | 188.6